Calculated effects of one substituent (gas phase, 298.15 K, machine-learned potential, ±0.02 eV):

**Bond dissociation enthalpy**

| substituent | molecule | product | bond dissociation enthalpy (eV) |
| --- | --- | --- | --- |
| bromo | N#CN1CCC(Br)CC1 | N#CN1C[CH]C(Br)CC1 + [H] | 4.231 |
| methylthio | CSC1CCN(C#N)CC1 | CSC1[CH]CN(C#N)CC1 + [H] | 4.319 |
| dimethylamino | CN(C)C1CCN(C#N)CC1 | CN(C)C1[CH]CN(C#N)CC1 + [H] | 4.351 |
| phenyl | N#CN1CCC(c2ccccc2)CC1 | N#CN1C[CH]C(c2ccccc2)CC1 + [H] | 4.362 |
| H | N#CN1CCCCC1 | N#CN1C[CH]CCC1 + [H] | 4.363 |
| ethyl | CCC1CCN(C#N)CC1 | CCC1[CH]CN(C#N)CC1 + [H] | 4.370 |
| acetamido | CC(=O)NC1CCN(C#N)CC1 | CC(=O)NC1[CH]CN(C#N)CC1 + [H] | 4.380 |
| methoxy | COC1CCN(C#N)CC1 | COC1[CH]CN(C#N)CC1 + [H] | 4.392 |
| carboxy | N#CN1CCC(C(=O)O)CC1 | N#CN1C[CH]C(C(=O)O)CC1 + [H] | 4.395 |
| acetoxy | CC(=O)OC1CCN(C#N)CC1 | CC(=O)OC1[CH]CN(C#N)CC1 + [H] | 4.401 |
| fluoro | N#CN1CCC(F)CC1 | N#CN1C[CH]C(F)CC1 + [H] | 4.424 |
| cyano | N#CC1CCN(C#N)CC1 | N#CC1[CH]CN(C#N)CC1 + [H] | 4.431 |

| substituent | molecule | product | bond dissociation enthalpy (eV) |
| --- | --- | --- | --- |
| trimethylsilyl | C[Si](C)(C)C(O)CS | C[Si](C)(C)C(O)[CH]S + [H] | 4.026 |
| aminomethyl | NCC(O)CS | NCC(O)[CH]S + [H] | 4.040 |
| methoxymethyl | COCC(O)CS | COCC(O)[CH]S + [H] | 4.084 |
| H | OCCS | OC[CH]S + [H] | 4.092 |
| chloromethyl | OC(CS)CCl | OC([CH]S)CCl + [H] | 4.096 |
| 2-oxopropyl | CC(=O)CC(O)CS | CC(=O)CC(O)[CH]S + [H] | 4.098 |
| propargyl | C#CCC(O)CS | C#CCC(O)[CH]S + [H] | 4.121 |
| chloro | OC(Cl)CS | OC(Cl)[CH]S + [H] | 4.124 |
| carboxymethyl | O=C(O)CC(O)CS | O=C(O)CC(O)[CH]S + [H] | 4.136 |
| ethyl | CCC(O)CS | CCC(O)[CH]S + [H] | 4.139 |
| benzyl | OC(CS)Cc1ccccc1 | OC([CH]S)Cc1ccccc1 + [H] | 4.167 |
| carboxy | O=C(O)C(O)CS | O=C(O)C(O)[CH]S + [H] | 4.176 |

**Hydrolysis of the C(=O)-O bond with O**

| substituent | molecule | product | reaction enthalpy (eV) |
| --- | --- | --- | --- |
| H | CC(=O)OC(C)CBr | CC(=O)O + CC(O)CBr | 0.083 |
| cyanomethyl | CC(CBr)OC(=O)CCC#N | CC(O)CBr + N#CCCC(=O)O | 0.092 |
| trifluoromethyl | CC(CBr)OC(=O)CC(F)(F)F | CC(O)CBr + O=C(O)CC(F)(F)F | 0.103 |
| carboxy | CC(CBr)OC(=O)CC(=O)O | CC(O)CBr + O=C(O)CC(=O)O | 0.120 |
| 4-chlorophenyl | CC(CBr)OC(=O)Cc1ccc(Cl)cc1 | CC(O)CBr + O=C(O)Cc1ccc(Cl)cc1 | 0.141 |
| 4-nitrophenyl | CC(CBr)OC(=O)Cc1ccc([N+](=O)[O-])cc1 | CC(O)CBr + O=C(O)Cc1ccc([N+](=O)[O-])cc1 | 0.151 |